**Bond strengths (calculated, isolated molecules, 298.15 K, ±0.6 kcal/mol)**

O=C(O)C1CC(=O)N(C(=O)O)C1

bond: radicals formed | bond dissociation enthalpy (kcal/mol)
O-H: [O]C(=O)N1CC(C(=O)O)CC1=O + hydrogen atom ([H]) | 115.6
C-O: O=[C]N1CC(C(=O)O)CC1=O + hydroxyl radical ([OH]) | 114.0
O-H: [O]C(=O)C1CC(=O)N(C(=O)O)C1 + hydrogen atom ([H]) | 111.2
C-O: O=[C]C1CC(=O)N(C(=O)O)C1 + hydroxyl radical ([OH]) | 110.3
C-N: O=C1CC(C(=O)O)C[N]1 + O=[C]O | 106.2
C-H: O=C(O)C1[CH]N(C(=O)O)C(=O)C1 + hydrogen atom ([H]) | 95.5
C-H: O=C(O)C1[CH]C(=O)N(C(=O)O)C1 + hydrogen atom ([H]) | 95.4
C-H: O=C(O)[C]1CC(=O)N(C(=O)O)C1 + hydrogen atom ([H]) | 90.8
C-C: O=[C]O + O=C(O)N1C[CH]CC1=O | 88.8

CSC(CCCc1ccccc1)CC(C)=O

C-H: CSC(CCCc1cc[c]cc1)CC(C)=O + hydrogen atom ([H]) | 112.9
C-H: CSC(CCCc1c[c]ccc1)CC(C)=O + hydrogen atom ([H]) | 112.5
C-H: CSC(CCCc1[c]cccc1)CC(C)=O + hydrogen atom ([H]) | 112.2
C-C: [CH2]CCC(CC(C)=O)SC + phenyl radical ([c]1ccccc1) | 102.8
C-H: CSC([CH]CCc1ccccc1)CC(C)=O + hydrogen atom ([H]) | 97.9
C-H: CSC(C[CH]Cc1ccccc1)CC(C)=O + hydrogen atom ([H]) | 97.0
C-H: [CH2]C(=O)CC(CCCc1ccccc1)SC + hydrogen atom ([H]) | 96.5
C-H: [CH2]SC(CCCc1ccccc1)CC(C)=O + hydrogen atom ([H]) | 93.4
C-H: CS[C](CCCc1ccccc1)CC(C)=O + hydrogen atom ([H]) | 91.5
C-C: [CH2]C(CC(C)=O)SC + [CH2]Cc1ccccc1 | 89.1
C-H: CSC([CH]C(C)=O)CCCc1ccccc1 + hydrogen atom ([H]) | 88.9
C-H: CSC(CC[CH]c1ccccc1)CC(C)=O + hydrogen atom ([H]) | 88.6
C-C: CSC(C[C]=O)CCCc1ccccc1 + methyl radical ([CH3]) | 84.7
C-C: [CH2]C(CCCc1ccccc1)SC + acetyl radical (C[C]=O) | 82.6
C-C: CS[CH]CC(C)=O + [CH2]CCc1ccccc1 | 81.9
C-C: [CH2]CC(CC(C)=O)SC + benzyl radical ([CH2]c1ccccc1) | 77.8
C-C: CS[CH]CCCc1ccccc1 + [CH2]C(C)=O | 76.5
C-S: methyl radical ([CH3]) + CC(=O)CC([S])CCCc1ccccc1 | 73.2
C-S: C[S] + CC(=O)C[CH]CCCc1ccccc1 | 71.5